**Computed reaction enthalpies from bond strengths (isolated molecules, 298.15 K, bond dissociation enthalpies in kcal/mol, ±0.6 kcal/mol)**

CC(C)(C)c1cccnc1C(F)(F)F + methane, C -> Cc1ncccc1C(C)(C)C + fluoroform, FC(F)F: ΔH -1.2 kcal/mol
  broken: C-C in CC(C)(C)c1cccnc1C(F)(F)F 93.4, C-H in methane, C 104.7
  formed: C-C in Cc1ncccc1C(C)(C)C 92.7, C-H in fluoroform, FC(F)F 106.6

C=CCC(=O)NC[N+](=O)[O-] + hydrogen sulfide, S -> C=CCC(=O)S + NC[N+](=O)[O-]: ΔH 12.4 kcal/mol
  broken: C-N in C=CCC(=O)NC[N+](=O)[O-] 97.0, S-H in hydrogen sulfide, S 90.9
  formed: C-S in C=CCC(=O)S 74.0, N-H in NC[N+](=O)[O-] 101.5

CCCC=CCO + hydrogen bromide, Br -> CCCC=CBr + methanol, CO: ΔH 8.0 kcal/mol
  broken: C-C in CCCC=CCO 97.9, Br-H in hydrogen bromide, Br 87.2
  formed: C-Br in CCCC=CBr 81.1, C-H in methanol, CO 96.0

CS(=O)(=O)c1cncc([N+](=O)[O-])c1 + water, O -> CS(=O)(=O)c1cncc([N+](=O)[O-])c1O + hydrogen, [H][H]: ΔH 11.6 kcal/mol
  broken: C-H in CS(=O)(=O)c1cncc([N+](=O)[O-])c1 116.7, O-H in water, O 118.6
  formed: C-O in CS(=O)(=O)c1cncc([N+](=O)[O-])c1O 119.6, H-H in hydrogen, [H][H] 104.1